Bond dissociation enthalpies of COC(=O)C(=O)CC(=O)c1ccco1 (computed, gas phase, 298.15 K, some bonds left out, ±0.03 eV)

bond: radicals formed; bond dissociation enthalpy (eV)
C-H: COC(=O)C(=O)CC(=O)c1[c]cco1 + [H] (hydrogen atom); 5.254
C-H: COC(=O)C(=O)CC(=O)c1c[c]co1 + [H] (hydrogen atom); 5.219
C-H: COC(=O)C(=O)CC(=O)c1cc[c]o1 + [H] (hydrogen atom); 5.199
C-C: COC(=O)C(=O)C[C]=O + [c]1ccco1; 4.686
C-H: [CH2]OC(=O)C(=O)CC(=O)c1ccco1 + [H] (hydrogen atom); 4.325
C-O: C[O] (methoxy radical) + O=[C]C(=O)CC(=O)c1ccco1; 4.151
C-H: COC(=O)C(=O)[CH]C(=O)c1ccco1 + [H] (hydrogen atom); 4.039
C-C: CO[C]=O + O=[C]CC(=O)c1ccco1; 3.506
C-C: COC(=O)[C]=O + [CH2]C(=O)c1ccco1; 3.390
C-C: [CH2]C(=O)C(=O)OC + O=[C]c1ccco1; 3.379